# Calculated bonds broken and formed (gas phase, 298.15 K, bond dissociation enthalpies in kcal/mol, from a machine-learned potential, ±0.5 kcal/mol)

CS(=O)CC=C=O + ClCl (chlorine) → CS(=O)C(Cl)C=C=O + Cl (hydrogen chloride); broken C-H in CS(=O)CC=C=O 87.9, Cl-Cl in ClCl (chlorine) 57.8; formed C-Cl in CS(=O)C(Cl)C=C=O 69.5, H-Cl in Cl (hydrogen chloride) 103.0; ΔH 145.7 - 172.5 = -26.8 kcal/mol